# Acidities, computed (isolated molecules, 298.15 K, ±2 kJ/mol)

## CC(=O)CC(=O)C=CCBr

ion formed,atom,deprotonation enthalpy (kJ/mol)
CC(=O)[CH-]C(=O)C=CCBr,C,1396.1
[CH2-]C(=O)CC(=O)C=CCBr,C,1481.4

## NCCC(=O)OCF

ion formed,atom,deprotonation enthalpy (kJ/mol)
NC[CH-]C(=O)OCF,C,1501.3
[NH-]CCC(=O)OCF,N,1619.8